Conformers (computed, isolated molecules, atoms numbered as in the SMILES, hydrogens last, ±0.1 kcal/mol)

O=C(O)[C@H]1CCC[C@@H]2CSCC[C@@H]2N1

conformer: shape | energy above the lowest (kcal/mol)
1: O1-C2-O3-H15 -1°; O1-C2-C4-C5 -129°; C7 on C8 equatorial; N14 on C13 axial | 0.00
2: O1-C2-O3-H15 1°; O1-C2-C4-C5 26°; C7 on C8 equatorial; N14 on C13 axial | 1.43
3: O1-C2-O3-H15 178°; O1-C2-C4-C5 69°; C7 on C8 equatorial; N14 on C13 axial; hydrogen bond O3-H···N14 1.88 Å | 2.47
4: O1-C2-O3-H15 -179°; O1-C2-C4-C5 17°; C7 on C8 axial; N14 on C13 equatorial; hydrogen bond O3-H···N14 2.01 Å | 2.76
5: O1-C2-O3-H15 1°; O1-C2-C4-C5 7° | 3.17

O=C(O)[C@H]1CCC[C@H]2Cc3ccc(/C=N\O)nc3[C@@H]21

1: O1-C2-O3-H20 -175°; O1-C2-C4-C5 8°; C12-C13-C14-N15 -1°; C14-N15-O16-H34 -180°; C2 on C4 equatorial; C9 on C8 equatorial; C18 on C19 equatorial; hydrogen bond O3-H···N17 1.71 Å | 0.00
2: O1-C2-O3-H20 -1°; O1-C2-C4-C5 -72°; C12-C13-C14-N15 0°; C14-N15-O16-H34 179°; C2 on C4 equatorial; C9 on C8 equatorial; C18 on C19 equatorial | 0.84
3: O1-C2-O3-H20 3°; O1-C2-C4-C5 100°; C12-C13-C14-N15 2°; C14-N15-O16-H34 180°; C2 on C4 equatorial; C9 on C8 equatorial; C18 on C19 equatorial | 1.27
4: O1-C2-O3-H20 -177°; O1-C2-C4-C5 -2°; C12-C13-C14-N15 -2°; C14-N15-O16-H34 -180°; hydrogen bond O3-H···N17 1.83 Å | 2.36

O=C(O)[C@H]1CCC[C@@H]2Cc3ccc(/C=N/O)nc3[C@H]21

1: O1-C2-O3-H20 -176°; O1-C2-C4-C5 -7°; C12-C13-C14-N15 0°; C14-N15-O16-H34 -179°; C2 on C4 axial; C9 on C8 equatorial; C18 on C19 equatorial; hydrogen bond O3-H···N17 1.92 Å | 0.00
2: O1-C2-O3-H20 0°; O1-C2-C4-C5 -110°; C12-C13-C14-N15 0°; C14-N15-O16-H34 -180°; C2 on C4 axial; C9 on C8 equatorial; C18 on C19 equatorial | 1.00
3: O1-C2-O3-H20 -175°; O1-C2-C4-C5 -10°; C12-C13-C14-N15 176°; C14-N15-O16-H34 179°; C2 on C4 axial; C9 on C8 equatorial; C18 on C19 equatorial; hydrogen bond O3-H···N17 1.91 Å | 1.82
4: O1-C2-O3-H20 1°; O1-C2-C4-C5 23°; C12-C13-C14-N15 2°; C14-N15-O16-H34 -180°; C2 on C4 axial; C9 on C8 equatorial; C18 on C19 equatorial | 2.13

O=C(O)[C@H]1CCC[C@H]2O[C@H](/N=N/C3CC3)C[C@@H]2S1

1: O1-C2-O3-H19 -3°; O1-C2-C4-C5 -38°; O9-C10-N11-N12 132°; N11-N12-C13-C14 147° | 0.00
2: O1-C2-O3-H19 -2°; O1-C2-C4-C5 -39°; O9-C10-N11-N12 -12°; N11-N12-C13-C14 146° | 1.42
3: O1-C2-O3-H19 0°; O1-C2-C4-C5 -102°; O9-C10-N11-N12 132°; N11-N12-C13-C14 147° | 2.61
4: O1-C2-O3-H19 -2°; O1-C2-C4-C5 -46°; O9-C10-N11-N12 129°; N11-N12-C13-C14 -148° | 2.73
5: O1-C2-O3-H19 0°; O1-C2-C4-C5 -101°; O9-C10-N11-N12 -7°; N11-N12-C13-C14 -148° | 3.81

O=C(O)[C@H]1CCC[C@H]2O[C@@H](/N=N/C3CC3)C[C@H]2S1

1: O1-C2-O3-H19 -2°; O1-C2-C4-C5 -37°; O9-C10-N11-N12 -128°; N11-N12-C13-C14 -146° | 0.00
2: O1-C2-O3-H19 -2°; O1-C2-C4-C5 -35°; O9-C10-N11-N12 -133°; N11-N12-C13-C14 -148° | 0.01
3: O1-C2-O3-H19 2°; O1-C2-C4-C5 120°; O9-C10-N11-N12 -132°; N11-N12-C13-C14 -149° | 0.15
4: O1-C2-O3-H19 -2°; O1-C2-C4-C5 -35°; O9-C10-N11-N12 -143°; N11-N12-C13-C14 145° | 1.54
5: O1-C2-O3-H19 0°; O1-C2-C4-C5 -107°; O9-C10-N11-N12 -145°; N11-N12-C13-C14 146° | 2.63

O=C(O)[C@H]1CCC[C@H]2O[C@H]3CCC[C@H]3[C@H]2CC1

1: O1-C2-O3-H18 1°; O1-C2-C4-C5 -105° | 0.00
2: O1-C2-O3-H18 0°; O1-C2-C4-C5 0° | 2.74
3: O1-C2-O3-H18 0°; O1-C2-C4-C5 -120° | 3.03
4: O1-C2-O3-H18 -1°; O1-C2-C4-C5 -29° | 3.16
5: O1-C2-O3-H18 -1°; O1-C2-C4-C5 -29° | 4.29